# Bonds broken and formed, computed (isolated molecules, 298.15 K, bond dissociation enthalpies in kcal/mol, ±0.5 kcal/mol)

COCC(O)=CC(C)=O + hydrogen fluoride (F) -> COCC(O)=CC(=O)CF + hydrogen ([H][H]): ΔH 26.2 kcal/mol
  broken: C-H in COCC(O)=CC(C)=O 96.0, F-H in hydrogen fluoride (F) 136.3
  formed: C-F in COCC(O)=CC(=O)CF 102.0, H-H in hydrogen ([H][H]) 104.1

NC(=O)COCC1CC1 + hydrogen ([H][H]) -> ammonia (N) + O=CCOCC1CC1: ΔH 9.1 kcal/mol
  broken: N-C in NC(=O)COCC1CC1 100.9, H-H in hydrogen ([H][H]) 104.1
  formed: N-H in ammonia (N) 107.2, C-H in O=CCOCC1CC1 88.7

CC(=O)CCC(O)=S + chlorine (ClCl) -> CC(=O)C(Cl)CC(O)=S + hydrogen chloride (Cl): ΔH -25.2 kcal/mol
  broken: C-H in CC(=O)CCC(O)=S 93.9, Cl-Cl in chlorine (ClCl) 57.8
  formed: C-Cl in CC(=O)C(Cl)CC(O)=S 73.9, H-Cl in hydrogen chloride (Cl) 103.0

CC#CC(C)=S + hydrogen chloride (Cl) -> CC(=S)C#CCCl + hydrogen ([H][H]): ΔH 20.8 kcal/mol
  broken: C-H in CC#CC(C)=S 86.8, Cl-H in hydrogen chloride (Cl) 103.0
  formed: C-Cl in CC(=S)C#CCCl 64.9, H-H in hydrogen ([H][H]) 104.1